## Conformers, computed (gas phase, atoms numbered as in the SMILES, hydrogens last, from a machine-learned potential, ±0.4 kJ/mol)

### COC(=O)C[C@@H](N)c1ccc(C)cc1

| conformer | shape | ΔE (kJ/mol) |
| --- | --- | --- |
| 1 | C1-O2-C3-O4 0°; O2-C3-C5-C6 -178°; C3-C5-C6-N7 64°; C5-C6-N7-H21 -69°; C5-C6-C8-C9 100° | 0.0 |
| 2 | C1-O2-C3-O4 0°; O2-C3-C5-C6 138°; C3-C5-C6-N7 175°; C5-C6-N7-H21 -64°; C5-C6-C8-C9 101° | 5.7 |
| 3 | C1-O2-C3-O4 1°; O2-C3-C5-C6 -143°; C3-C5-C6-N7 -68°; C5-C6-N7-H21 58°; C5-C6-C8-C9 -94°; hydrogen bond N7-H···O4 2.19 Å | 5.9 |
| 4 | C1-O2-C3-O4 1°; O2-C3-C5-C6 -148°; C3-C5-C6-N7 -68°; C5-C6-N7-H21 59°; C5-C6-C8-C9 80°; hydrogen bond N7-H···O4 2.20 Å | 6.1 |
| 5 | C1-O2-C3-O4 -3°; O2-C3-C5-C6 -120°; C3-C5-C6-N7 60°; C5-C6-N7-H21 -177°; C5-C6-C8-C9 -66° | 9.4 |

### COC(=O)C[C@@H](N)c1ccc([N+](=O)[O-])cc1

| conformer | shape | ΔE (kJ/mol) |
| --- | --- | --- |
| 1 | C1-O2-C3-O4 0°; O2-C3-C5-C6 -175°; C3-C5-C6-N7 64°; C5-C6-N7-H23 -67°; C5-C6-C8-C9 -82°; hydrogen bond N7-H···O4 2.30 Å | 0.0 |
| 2 | C1-O2-C3-O4 0°; O2-C3-C5-C6 144°; C3-C5-C6-N7 174°; C5-C6-N7-H23 -62°; C5-C6-C8-C9 -81° | 4.7 |
| 3 | C1-O2-C3-O4 2°; O2-C3-C5-C6 -157°; C3-C5-C6-N7 -66°; C5-C6-N7-H23 -179°; C5-C6-C8-C9 82°; hydrogen bond N7-H···O4 2.20 Å | 5.6 |
| 4 | C1-O2-C3-O4 -1°; O2-C3-C5-C6 154°; C3-C5-C6-N7 169°; C5-C6-N7-H23 179°; C5-C6-C8-C9 107° | 8.6 |
| 5 | C1-O2-C3-O4 -2°; O2-C3-C5-C6 -57°; C3-C5-C6-N7 -175°; C5-C6-N7-H23 -60°; C5-C6-C8-C9 101° | 9.1 |

### CO[C@@H](C)N

| conformer | shape | ΔE (kJ/mol) |
| --- | --- | --- |
| 1 | C1-O2-C3-C4 76°; O2-C3-N5-H13 54° | 0.0 |
| 2 | C1-O2-C3-C4 169°; O2-C3-N5-H13 -79° | 3.4 |
| 3 | C1-O2-C3-C4 -58°; O2-C3-N5-H13 48° | 5.2 |
| 4 | C1-O2-C3-C4 -58°; O2-C3-N5-H13 70° | 9.4 |
| 5 | C1-O2-C3-C4 76°; O2-C3-N5-H13 -178° | 13.8 |

### CO[C@@H](N)CC#N

| conformer | shape | ΔE (kJ/mol) |
| --- | --- | --- |
| 1 | C1-O2-C3-N4 66°; O2-C3-N4-H12 -68°; O2-C3-C5-C6 -69° | 0.0 |
| 2 | C1-O2-C3-N4 66°; O2-C3-N4-H12 -166°; O2-C3-C5-C6 180° | 2.3 |
| 3 | C1-O2-C3-N4 167°; O2-C3-N4-H12 61°; O2-C3-C5-C6 -63° | 3.1 |
| 4 | C1-O2-C3-N4 135°; O2-C3-N4-H12 55°; O2-C3-C5-C6 59° | 6.0 |
| 5 | C1-O2-C3-N4 -65°; O2-C3-N4-H12 -52°; O2-C3-C5-C6 -84° | 7.4 |

### CO[C@@H](N)CP(C)C

| conformer | shape | ΔE (kJ/mol) |
| --- | --- | --- |
| 1 | C1-O2-C3-N4 69°; O2-C3-N4-H13 55°; O2-C3-C5-P6 58°; C3-C5-P6-C7 -91° | 0.0 |
| 2 | C1-O2-C3-N4 162°; O2-C3-N4-H13 62°; O2-C3-C5-P6 171°; C3-C5-P6-C7 -170° | 2.8 |
| 3 | C1-O2-C3-N4 66°; O2-C3-N4-H13 -160°; O2-C3-C5-P6 60°; C3-C5-P6-C7 -91° | 4.6 |
| 4 | C1-O2-C3-N4 167°; O2-C3-N4-H13 -49°; O2-C3-C5-P6 -168°; C3-C5-P6-C7 -158° | 7.0 |
| 5 | C1-O2-C3-N4 159°; O2-C3-N4-H13 63°; O2-C3-C5-P6 151°; C3-C5-P6-C7 40° | 10.7 |

### CO[C@@H](N)CSC

| conformer | shape | ΔE (kJ/mol) |
| --- | --- | --- |
| 1 | C1-O2-C3-N4 67°; O2-C3-N4-H12 -63°; O2-C3-C5-S6 -70°; C3-C5-S6-C7 83° | 0.0 |
| 2 | C1-O2-C3-N4 72°; O2-C3-N4-H12 -68°; O2-C3-C5-S6 65°; C3-C5-S6-C7 -85° | 4.2 |